Acidities, calculated (isolated molecules, 298.15 K, from a machine-learned potential, ±0.5 kcal/mol)

O=C1C=CCC(CCl)C1:

{"ion_formed": "O=C1C=CCC(CCl)[CH-]1", "atom": "C", "deprotonation_enthalpy_kcal_per_mol": 360.5}

O=C1C=CCC(CF)C1:

{"ion_formed": "O=C1C=CCC(CF)[CH-]1", "atom": "C", "deprotonation_enthalpy_kcal_per_mol": 361.1}

O=C1C=CCC(F)C1:

{"ion_formed": "O=C1C=CCC(F)[CH-]1", "atom": "C", "deprotonation_enthalpy_kcal_per_mol": 356.7}